Acidities, calculated (isolated molecules, 298.15 K, machine-learned potential, ±0.7 kcal/mol):

**c1cc(CCc2ccns2)c2cn[nH]c2c1**

ion formed                   atom  deprotonation enthalpy (kcal/mol)
c1cc(CCc2ccns2)c2cn[n-]c2c1  N     341.7

**c1cc(CCc2ncoc2Nc2ncno2)c2ccsc2c1**

ion formed                           atom  deprotonation enthalpy (kcal/mol)
c1cc(CCc2ncoc2[N-]c2ncno2)c2ccsc2c1  N     327.9

**c1cc(CCc2nnc3c(n2)CCNCC3)cnn1**

ion formed                        atom  deprotonation enthalpy (kcal/mol)
c1cc(CCc2nnc3c(n2)CC[N-]CC3)cnn1  N     371.9

**c1cc(CNC2CCCCC2)c2cc3ccncc3cc2c1**

ion formed                           atom  deprotonation enthalpy (kcal/mol)
c1cc(C[N-]C2CCCCC2)c2cc3ccncc3cc2c1  N     374.6